## Bond lengths and angles (calculated, gas phase, atoms numbered as in the SMILES, hydrogens last)

### COCC[C@@](N)(O)CN

bond: length (Å)
- C1-O2: 1.409
- O2-C3: 1.417
- C3-C4: 1.513
- C4-C5: 1.532
- C5-N6: 1.435
- C5-O7: 1.427
- C5-C8: 1.531
- C8-N9: 1.465

angle: value (degrees)
- C1-O2-C3: 111.2
- O2-C3-C4: 109.8
- C3-C4-C5: 114.5
- C4-C5-N6: 110.1
- C4-C5-O7: 109.7
- C4-C5-C8: 110.6
- N6-C5-O7: 110.9
- N6-C5-C8: 107.8
- O7-C5-C8: 107.7
- C5-C8-N9: 110.4

### OC[C@@H](Cc1ccco1)C1CC1

bond: length (Å)
- O1-C2: 1.415
- C2-C3: 1.523
- C3-C4: 1.535
- C4-C5: 1.484
- C5:C6: 1.356
- C6:C7: 1.433
- C7:C8: 1.353
- C8:O9: 1.362
- C3-C10: 1.508
- C10-C11: 1.512
- C11-C12: 1.502
- O9:C5: 1.365
- C12-C10: 1.500

angle: value (degrees)
- O1-C2-C3: 113.2
- C2-C3-C4: 109.0
- C2-C3-C10: 111.0
- C4-C3-C10: 111.6
- C3-C4-C5: 113.3
- C4-C5-C6: 133.7
- C4-C5-O9: 116.3
- C6-C5-O9: 109.9
- C5-C6-C7: 106.6
- C6-C7-C8: 106.0
- C7-C8-O9: 110.5
- C8-O9-C5: 107.0
- C3-C10-C11: 120.3
- C3-C10-C12: 120.2

### NS(=O)(=O)[C@@H]1[C@@H]2CCNC[C@H]2O[C@H]2CCN[C@H]12

bond: length (Å)
- N1-S2: 1.629
- S2=O3: 1.429
- S2=O4: 1.429
- S2-C5: 1.800
- C5-C6: 1.549
- C6-C7: 1.528
- C7-C8: 1.526
- C8-N9: 1.458
- N9-C10: 1.455
- C10-C11: 1.522
- C11-O12: 1.427
- O12-C13: 1.405
- C13-C14: 1.512
- C14-C15: 1.534
- C15-N16: 1.496
- N16-C17: 1.468
- C17-C5: 1.533
- C11-C6: 1.533
- C17-C13: 1.523

angle: value (degrees)
- N1-S2-O3: 107.9
- N1-S2-O4: 106.2
- N1-S2-C5: 105.6
- O3-S2-O4: 120.5
- O3-S2-C5: 107.8
- O4-S2-C5: 108.0
- S2-C5-C6: 113.8
- S2-C5-C17: 115.3
- C6-C5-C17: 105.3
- C5-C6-C7: 116.0
- C5-C6-C11: 113.5
- C7-C6-C11: 109.2
- C6-C7-C8: 109.6
- C7-C8-N9: 113.6

### NS(=O)(=O)[C@@H]1[C@H]2CCNC[C@@H]2O[C@@H]2CCN[C@H]12

bond: length (Å)
- N1-S2: 1.642
- S2=O3: 1.435
- S2=O4: 1.430
- S2-C5: 1.792
- C5-C6: 1.526
- C6-C7: 1.527
- C7-C8: 1.520
- C8-N9: 1.459
- N9-C10: 1.454
- C10-C11: 1.515
- C11-O12: 1.416
- O12-C13: 1.415
- C13-C14: 1.517
- C14-C15: 1.527
- C15-N16: 1.479
- N16-C17: 1.483
- C17-C5: 1.532
- C11-C6: 1.526
- C17-C13: 1.533

angle: value (degrees)
- N1-S2-O3: 112.1
- N1-S2-O4: 106.1
- N1-S2-C5: 101.5
- O3-S2-O4: 118.8
- O3-S2-C5: 106.5
- O4-S2-C5: 110.6
- S2-C5-C6: 114.8
- S2-C5-C17: 108.9
- C6-C5-C17: 112.9
- C5-C6-C7: 114.5
- C5-C6-C11: 107.6
- C7-C6-C11: 110.1
- C6-C7-C8: 110.2
- C7-C8-N9: 109.5

### NC(=O)C/C(O)=C/C(F)(F)F

bond: length (Å)
- N1-C2: 1.347
- C2=O3: 1.224
- C2-C4: 1.515
- C4-C5: 1.506
- C5-O6: 1.340
- C5=C7: 1.338
- C7-C8: 1.488
- C8-F9: 1.344
- C8-F10: 1.338
- C8-F11: 1.340

angle: value (degrees)
- N1-C2-O3: 122.3
- N1-C2-C4: 116.6
- O3-C2-C4: 121.0
- C2-C4-C5: 111.8
- C4-C5-O6: 116.7
- C4-C5-C7: 121.4
- O6-C5-C7: 121.8
- C5-C7-C8: 122.9
- C7-C8-F9: 109.9
- C7-C8-F10: 113.1
- C7-C8-F11: 113.1
- F9-C8-F10: 106.9
- F9-C8-F11: 106.8
- F10-C8-F11: 106.6

### NC(=O)C/C(O)=C\C(F)(F)F

bond: length (Å)
- N1-C2: 1.346
- C2=O3: 1.225
- C2-C4: 1.515
- C4-C5: 1.506
- C5-O6: 1.343
- C5=C7: 1.338
- C7-C8: 1.482
- C8-F9: 1.352
- C8-F10: 1.335
- C8-F11: 1.348

angle: value (degrees)
- N1-C2-O3: 122.5
- N1-C2-C4: 116.4
- O3-C2-C4: 121.1
- C2-C4-C5: 111.1
- C4-C5-O6: 115.8
- C4-C5-C7: 124.5
- O6-C5-C7: 119.6
- C5-C7-C8: 123.5
- C7-C8-F9: 113.3
- C7-C8-F10: 110.7
- C7-C8-F11: 113.6
- F9-C8-F10: 106.7
- F9-C8-F11: 105.2
- F10-C8-F11: 106.9